Isomers of C14H18N4O2 (computed, gas phase, 298.15 K, ±0.013 eV)

isomer: ΔH relative to the lowest isomer listed (eV)
- C[C@@H](c1n[nH]nc1/C=N/O)[C@@H]1CCCCc2ccoc21: 0.000
- C[C@@H](c1n[nH]nc1/C=N\O)[C@@H]1CCCCc2ccoc21: 0.213
- C[C@@H](c1n[nH]nc1/C=N\O)[C@H]1CCCCc2ccoc21: 0.178
- C[C@@H](c1n[nH]nc1/C=N/O)[C@H]1CCCCc2ccoc21: 0.106